## Calculated bonds broken and formed (gas phase, 298.15 K, bond dissociation enthalpies in kJ/mol, ±2 kJ/mol)

CCN1CCC(C)CC1=O + Cl → CCl + CCN1CCCCC1=O
Broken: C-C in CCN1CCC(C)CC1=O 374.2, Cl-H in Cl 431.1
Formed: C-Cl in CCl 349.7, C-H in CCN1CCCCC1=O 414.4
ΔH = 805.3 - 764.1 = 41.2 kJ/mol